Reaction energies, calculated (gas phase, 298.15 K, ±3 kJ/mol)

reaction,ΔH (kJ/mol),Gibbs energy of reaction (kJ/mol)
N#Cc1ccc2cc(C(N)=O)oc2c1 + O (water) → N (ammonia) + N#Cc1ccc2cc(C(=O)O)oc2c1,17.8,19.4
N#Cc1ccc2cc(C(N)=O)oc2c1 + ClCl (chlorine) → N#Cc1cc(Cl)c2cc(C(N)=O)oc2c1 + Cl (hydrogen chloride),-116.8,-114.8
N#CCOC(=O)C(O)C1CC1 + O (water) → NC(=O)COC(=O)C(O)C1CC1,-95.1,-48.7
N#CCOC(=O)C(O)C1CC1 + O (water) → N#CCO + O=C(O)C(O)C1CC1,7.2,0.5